## Isomers of C4H11N3O4S (computed, gas phase, 298.15 K, machine-learned potential, ±2 kJ/mol)

isomer	ΔH relative to the lowest isomer listed (kJ/mol)
CN(C)CNS(=O)(=O)C[N+](=O)[O-]	303.3
CN(C)CS(=O)(=O)NC[N+](=O)[O-]	284.1
N[C@H]1CN[C@H]([C@H](O)S(N)(=O)=O)O1	0.0